**Proton affinities, calculated (gas phase, 298.15 K, ±2 kJ/mol)**

CCc1cc[nH]c1NCN(C#Cc1ncccn1)c1nnn[nH]1:

ion formed: atom | proton affinity (kJ/mol)
CCc1cc[nH]c1NCN(C#Cc1nccc[nH+]1)c1nnn[nH]1: N | 942
CCc1cc[nH]c1NCN(C#Cc1ncccn1)c1[nH]nn[nH+]1: N | 940
CCc1cc[nH]c1NCN(C#Cc1ncccn1)c1n[nH+]n[nH]1: N | 928
CCc1cc[nH]c1[NH2+]CN(C#Cc1ncccn1)c1nnn[nH]1: N | 909
CCc1cc[nH]c1NCN(C#Cc1ncccn1)c1nn[nH+][nH]1: N | 883

COC(=O)C1CCCO1:

COC(=[OH+])C1CCCO1: O | 869
COC(=O)C1CCC[OH+]1: O | 861
C[OH+]C(=O)C1CCCO1: O | 793

CN=Cc1ccc(OC)cc1:

C[NH+]=Cc1ccc(OC)cc1: N | 978
CN=Cc1ccc([OH+]C)cc1: O | 784

N#CC=COc1ccccc1:

[NH+]#CC=COc1ccccc1: N | 837
N#CC=C[OH+]c1ccccc1: O | 728